**Electron affinities of radicals, computed (isolated molecules, 298.15 K, from a machine-learned potential, ±1.8 kJ/mol)**

radical: anion, electron affinity (kJ/mol)
- CCC1([O])CC(Cl)CC1C: CCC1([O-])CC(Cl)CC1C, 233
- N=CC[O]: N=CC[O-], 235